Bond strengths of Nc1cocc1C1CC1, computed (gas phase, 298.15 K, machine-learned potential, ±2 kJ/mol)

bond,radicals formed,bond dissociation enthalpy (kJ/mol)
N-H,[NH]c1cocc1C1CC1 + hydrogen atom ([H]),362
C-H,Nc1cocc1[C]1CC1 + hydrogen atom ([H]),413
C-N,amino radical ([NH2]) + [c]1cocc1C1CC1,448
C-H,Nc1cocc1C1[CH]C1 + hydrogen atom ([H]),459
C-H,Nc1[c]occ1C1CC1 + hydrogen atom ([H]),497
C-H,Nc1co[c]c1C1CC1 + hydrogen atom ([H]),499
C-C,Nc1[c]coc1 + [CH]1CC1,503